Calculated bonds broken and formed (gas phase, 298.15 K, bond dissociation enthalpies in kcal/mol, ±0.5 kcal/mol):

CS(=O)(=O)CC=CC(N)=O + O → NC(=O)O + C=CCS(C)(=O)=O: ΔH -1.8 kcal/mol
  broken: C-C in CS(=O)(=O)CC=CC(N)=O 100.3, O-H in O 118.6
  formed: C-O in NC(=O)O 109.2, C-H in C=CCS(C)(=O)=O 111.5